# Heats of reaction (calculated, gas phase, 298.15 K, machine-learned potential, ±0.02 eV)

reaction: ΔH (eV) | Gibbs energy of reaction (eV)
OC1CCC(Br)C1 + ClCl (chlorine) ⇌ OC1CC(Cl)C(Br)C1 + Cl (hydrogen chloride): -1.309 | -1.287
OC1CCC(Br)C1 ⇌ O=C1CCC(Br)C1 + [H][H] (hydrogen): 0.562 | 0.168
OC1CCC(Br)C1 + Cl (hydrogen chloride) ⇌ OC1CCC(Cl)C1 + Br (hydrogen bromide): 0.080 | 0.078
OC1CCC(Br)C1 ⇌ OC1C=CCC1 + Br (hydrogen bromide): 0.726 | 0.238
C#CC=NCNC(C)=O + C (methane) ⇌ C#CC (propyne) + C=NCNC(C)=O: 0.198 | 0.145
C#CC=NCNC(C)=O + ClCl (chlorine) ⇌ C#CC=NCNC(=O)CCl + Cl (hydrogen chloride): -1.150 | -1.096
C#CC=NCNC(C)=O + O (water) ⇌ C#CC=NCN + CC(=O)O (acetic acid): 0.190 | 0.131
C#CC=NCNC(C)=O + ClCl (chlorine) ⇌ C#CC=NC(Cl)NC(C)=O + Cl (hydrogen chloride): -1.307 | -1.285
BrC1CO1 (bromooxirane) + ClCl (chlorine) ⇌ ClC1(Br)CO1 + Cl (hydrogen chloride): -1.150 | -1.125
BrC1CO1 (bromooxirane) + O (water) ⇌ OCC(O)Br: -1.229 | -0.760
BrC1CO1 (bromooxirane) + ClCl (chlorine) ⇌ ClC1OC1Br + Cl (hydrogen chloride): -1.273 | -1.256
BrC1CO1 (bromooxirane) ⇌ C1=CO1 + Br (hydrogen bromide): 2.774 | 2.281
ClC1CCNCC1 ⇌ C1=CCNCC1 + Cl (hydrogen chloride): 0.754 | 0.272
ClC1CCNCC1 + ClCl (chlorine) ⇌ ClC1CCNC(Cl)C1 + Cl (hydrogen chloride): -1.566 | -1.543
ClC1CCNCC1 + ClCl (chlorine) ⇌ ClC1CCNCC1Cl + Cl (hydrogen chloride): -1.315 | -1.282
ClC1CCNCC1 + O (water) ⇌ OC1CCNCC1 + Cl (hydrogen chloride): 0.253 | 0.272